Calculated conformers (isolated molecules, atoms numbered as in the SMILES, hydrogens last, from a machine-learned potential, ±0.4 kJ/mol):

COC(=O)C/C=C/C(=O)CS

conformer: shape, ΔE (kJ/mol)
1: C1-O2-C3-O4 0°; O2-C3-C5-C6 170°; C3-C5-C6-C7 -131°; C6-C7-C8-O9 178°; C7-C8-C10-S11 82°, 0.0
2: C1-O2-C3-O4 -1°; O2-C3-C5-C6 165°; C3-C5-C6-C7 -133°; C6-C7-C8-O9 179°; C7-C8-C10-S11 177°, 1.0
3: C1-O2-C3-O4 0°; O2-C3-C5-C6 157°; C3-C5-C6-C7 -138°; C6-C7-C8-O9 177°; C7-C8-C10-S11 -84°, 2.1
4: C1-O2-C3-O4 1°; O2-C3-C5-C6 55°; C3-C5-C6-C7 120°; C6-C7-C8-O9 -178°; C7-C8-C10-S11 -82°, 3.2

COC(=O)C/C=C\C(=O)CS

1: C1-O2-C3-O4 0°; O2-C3-C5-C6 -179°; C3-C5-C6-C7 175°; C6-C7-C8-O9 6°; C7-C8-C10-S11 -72°, 0.0
2: C1-O2-C3-O4 0°; O2-C3-C5-C6 177°; C3-C5-C6-C7 178°; C6-C7-C8-O9 3°; C7-C8-C10-S11 -72°, 0.0
3: C1-O2-C3-O4 2°; O2-C3-C5-C6 166°; C3-C5-C6-C7 -62°; C6-C7-C8-O9 -11°; C7-C8-C10-S11 72°, 3.8

COC(=O)C/C=C/C(=O)CS(C)(=O)=O

1: C1-O2-C3-O4 -1°; O2-C3-C5-C6 171°; C3-C5-C6-C7 -132°; C6-C7-C8-O9 170°; C7-C8-C10-S11 94°, 0.0
2: C1-O2-C3-O4 0°; O2-C3-C5-C6 48°; C3-C5-C6-C7 120°; C6-C7-C8-O9 -170°; C7-C8-C10-S11 -92°, 2.8
3: C1-O2-C3-O4 1°; O2-C3-C5-C6 -170°; C3-C5-C6-C7 130°; C6-C7-C8-O9 -12°; C7-C8-C10-S11 85°, 4.3
4: C1-O2-C3-O4 0°; O2-C3-C5-C6 -170°; C3-C5-C6-C7 130°; C6-C7-C8-O9 3°; C7-C8-C10-S11 -79°, 4.8

COC(=O)C/C=C\C(=O)CSC

1: C1-O2-C3-O4 -2°; O2-C3-C5-C6 -166°; C3-C5-C6-C7 62°; C6-C7-C8-O9 5°; C7-C8-C10-S11 66°, 0.0
2: C1-O2-C3-O4 0°; O2-C3-C5-C6 176°; C3-C5-C6-C7 -173°; C6-C7-C8-O9 -7°; C7-C8-C10-S11 76°, 0.8
3: C1-O2-C3-O4 0°; O2-C3-C5-C6 178°; C3-C5-C6-C7 176°; C6-C7-C8-O9 5°; C7-C8-C10-S11 -75°, 0.9
4: C1-O2-C3-O4 2°; O2-C3-C5-C6 164°; C3-C5-C6-C7 -61°; C6-C7-C8-O9 -11°; C7-C8-C10-S11 74°, 4.7

COC(=O)C/C=C/C(=O)C[N+](=O)[O-]

1: C1-O2-C3-O4 1°; O2-C3-C5-C6 -174°; C3-C5-C6-C7 132°; C6-C7-C8-O9 168°; C7-C8-C10-N11 -59°, 0.0
2: C1-O2-C3-O4 0°; O2-C3-C5-C6 -170°; C3-C5-C6-C7 130°; C6-C7-C8-O9 180°; C7-C8-C10-N11 -180°, 0.2
3: C1-O2-C3-O4 0°; O2-C3-C5-C6 170°; C3-C5-C6-C7 -132°; C6-C7-C8-O9 -1°; C7-C8-C10-N11 -16°, 1.9
4: C1-O2-C3-O4 1°; O2-C3-C5-C6 35°; C3-C5-C6-C7 119°; C6-C7-C8-O9 -167°; C7-C8-C10-N11 56°, 2.1
5: C1-O2-C3-O4 -2°; O2-C3-C5-C6 -65°; C3-C5-C6-C7 122°; C6-C7-C8-O9 -164°; C7-C8-C10-N11 56°, 5.1

COCC(=O)/C=C/CC(=O)OC

1: C1-O2-C3-C4 -66°; O2-C3-C4-O5 142°; C3-C4-C6-C7 -2°; C6-C7-C8-C9 -123°; C7-C8-C9-O10 2°, 0.0
2: C1-O2-C3-C4 -66°; O2-C3-C4-O5 130°; C3-C4-C6-C7 -6°; C6-C7-C8-C9 127°; C7-C8-C9-O10 8°, 0.2
3: C1-O2-C3-C4 180°; O2-C3-C4-O5 -180°; C3-C4-C6-C7 -176°; C6-C7-C8-C9 -129°; C7-C8-C9-O10 -8°, 0.6
4: C1-O2-C3-C4 -73°; O2-C3-C4-O5 151°; C3-C4-C6-C7 174°; C6-C7-C8-C9 130°; C7-C8-C9-O10 28°, 0.7
5: C1-O2-C3-C4 179°; O2-C3-C4-O5 178°; C3-C4-C6-C7 -179°; C6-C7-C8-C9 -117°; C7-C8-C9-O10 111°, 0.7